Isomers (calculated, isolated molecules, 298.15 K, ±1.1 kJ/mol):

C14H24FNO2:

isomer	relative enthalpy (kJ/mol)
CCO[C@]12CC[C@](F)(C(C)C)[C@H]3C[C@H](N)O[C@@]31C2	1.6
CCO[C@]12CC[C@](F)(C(C)C)[C@H]3C[C@@H](N)O[C@@]31C2	0.0

C13H20OSi:

isomer	relative enthalpy (kJ/mol)
COc1ccc(/C(C)=C\[Si](C)(C)C)cc1	0.0
COc1ccc(/C(C)=C/[Si](C)(C)C)cc1	0.8